Isomers of C7H14BrNO (computed, isolated molecules, 298.15 K, machine-learned potential, ±0.5 kcal/mol)

| isomer | enthalpy above the lowest of these (kcal/mol) |
| --- | --- |
| CC(C)(C)CNC(=O)CBr | 0.0 |
| CN(C)[C@@H](Br)CC[C@@H]1CO1 | 48.4 |